**Bond dissociation enthalpies (computed, isolated molecules, 298.15 K, some bonds left out, machine-learned potential, ±0.5 kcal/mol)**

OC1CCCC(Br)C1

bond	radicals formed	bond dissociation enthalpy (kcal/mol)
C-Br	OC1C[CH]CCC1 + [Br] (bromine atom)	71.7
C-H	O[C]1CCCC(Br)C1 + [H] (hydrogen atom)	94.2
C-O	[OH] (hydroxyl radical) + BrC1C[CH]CCC1	95.4
C-H	OC1[CH]C(Br)CCC1 + [H] (hydrogen atom)	97.4
C-H	OC1CCC[C](Br)C1 + [H] (hydrogen atom)	97.5
C-H	OC1C[CH]CC(Br)C1 + [H] (hydrogen atom)	99.1
C-H	OC1[CH]CCC(Br)C1 + [H] (hydrogen atom)	100.1
O-H	[O]C1CCCC(Br)C1 + [H] (hydrogen atom)	106.2

FC(F)C(Cl)CS

bond	radicals formed	bond dissociation enthalpy (kcal/mol)
C-S	[CH2]C(Cl)C(F)F + [SH] (sulfanyl radical)	74.6
C-Cl	FC(F)[CH]CS + [Cl] (chlorine atom)	82.9
C-C	FC(F)[CH]Cl + [CH2]S	83.2
S-H	FC(F)C(Cl)C[S] + [H] (hydrogen atom)	88.0
C-C	F[CH]F + SC[CH]Cl	89.8
C-H	FC(F)C(Cl)[CH]S + [H] (hydrogen atom)	94.2
C-H	FC(F)[C](Cl)CS + [H] (hydrogen atom)	96.9
C-H	F[C](F)C(Cl)CS + [H] (hydrogen atom)	100.8
C-F	[F] (fluorine atom) + F[CH]C(Cl)CS	118.9

CCC1(F)CC(F)CO1

bond	radicals formed	bond dissociation enthalpy (kcal/mol)
C-C	[CH3] (methyl radical) + [CH2]C1(F)CC(F)CO1	92.6
C-C	[CH2]C (ethyl radical) + F[C]1CC(F)CO1	94.6
C-H	CCC1(F)CC(F)[CH]O1 + [H] (hydrogen atom)	95.9
C-H	C[CH]C1(F)CC(F)CO1 + [H] (hydrogen atom)	100.8
C-H	CCC1(F)[CH]C(F)CO1 + [H] (hydrogen atom)	101.0
C-H	CCC1(F)C[C](F)CO1 + [H] (hydrogen atom)	101.1
C-H	[CH2]CC1(F)CC(F)CO1 + [H] (hydrogen atom)	101.4
C-F	CCC1(F)C[CH]CO1 + [F] (fluorine atom)	112.4
C-F	CC[C]1CC(F)CO1 + [F] (fluorine atom)	118.9